Calculated isomers (gas phase, 298.15 K, from a machine-learned potential, ±0.6 kcal/mol)

C10H18O2

{"isomer": "C=C(C)CC(=O)O[C@H](C)CCC", "enthalpy_above_the_lowest_of_these_kcal_per_mol": 0.0}
{"isomer": "CC(=O)[C@H]1C[C@H](C(C)(C)C)CO1", "enthalpy_above_the_lowest_of_these_kcal_per_mol": 5.0}
{"isomer": "CC(C)(C)[C@H]1CCC[C@@H](C=O)O1", "enthalpy_above_the_lowest_of_these_kcal_per_mol": 5.6}
{"isomer": "CC(=O)O[C@H](CC1CC1)C(C)C", "enthalpy_above_the_lowest_of_these_kcal_per_mol": 7.6}
{"isomer": "CC(=O)CCO/C=C/C(C)(C)C", "enthalpy_above_the_lowest_of_these_kcal_per_mol": 18.1}
{"isomer": "C1CC(COCOCC2CC2)C1", "enthalpy_above_the_lowest_of_these_kcal_per_mol": 57.8}

C9H17NO3S

{"isomer": "CC(C)(C)N1C[C@H](S(C)(=O)=O)CC1=O", "enthalpy_above_the_lowest_of_these_kcal_per_mol": 0.0}
{"isomer": "CC(C)N1CC[C@H](S(C)(=O)=O)CC1=O", "enthalpy_above_the_lowest_of_these_kcal_per_mol": 1.4}
{"isomer": "CC(C)[C@H]1CCN(S(C)(=O)=O)C(=O)C1", "enthalpy_above_the_lowest_of_these_kcal_per_mol": 2.7}
{"isomer": "CN(C)[C@H]1C[C@H](S(C)(=O)=O)CCC1=O", "enthalpy_above_the_lowest_of_these_kcal_per_mol": 22.4}

C12H14O2

{"isomer": "C=C(O)CO/C=C/Cc1ccccc1", "enthalpy_above_the_lowest_of_these_kcal_per_mol": 0.0}
{"isomer": "C=C(CO/C=C\\CO)c1ccccc1", "enthalpy_above_the_lowest_of_these_kcal_per_mol": 3.3}
{"isomer": "C=C(/C=C/c1ccc(OC)cc1)OC", "enthalpy_above_the_lowest_of_these_kcal_per_mol": 3.5}
{"isomer": "C=COCC(=C)c1ccc(OC)cc1", "enthalpy_above_the_lowest_of_these_kcal_per_mol": 10.2}
{"isomer": "C=C(CO/C=C\\c1ccco1)C1CC1", "enthalpy_above_the_lowest_of_these_kcal_per_mol": 33.1}